Isomers (computed, isolated molecules, 298.15 K):

C11H20O (±0.5 kcal/mol)

isomer: ΔH relative to the lowest isomer listed (kcal/mol)
C=C[C@H]1CCC[C@@H](C(C)(C)C)O1: 21.2
CC(C)(C)[C@H]1C[C@@H](C2CC2)CO1: 31.9
CC[C@H]1CC[C@H](C(C)(C)C)C1=O: 1.4
CC(C)(C)[C@H]1CO[C@@H](C2CC2)C1: 33.2
C[C@H]1C[C@@H](C(C)(C)C)CCC1=O: 0.0
CC(C)[C@H]1CCC[C@@H](C2CC2)O1: 27.9

C11H11FN6O4 (±0.3 kcal/mol)

C=CO/N=C(\C(=O)O)n1ccc(Oc2nnc(F)n2CC)n1: 0.7
C=CO/N=C(/C(=O)O)n1ccc(Oc2nnc(F)n2CC)n1: 0.0

C13H23N (±0.2 kcal/mol)

C1CC[C@]23CCCC[C@H]2NCC[C@H]3C1: 0.0
C1CC[C@]23CCCC[C@@H]2NCC[C@H]3C1: 13.5
C1CC[C@]23CCCC[C@@H]2NCC[C@@H]3C1: 0.3
C1CC[C@]23CCCC[C@H]2NCC[C@@H]3C1: 6.6